**Reaction thermochemistry, computed (isolated molecules, 298.15 K, from a machine-learned potential, ±0.8 kcal/mol)**

| reaction | heat of reaction (kcal/mol) | ΔG (kcal/mol) |
| --- | --- | --- |
| O=[N+]([O-])CC#CCCl + chlorine (ClCl) ⇌ O=[N+]([O-])C(Cl)C#CCCl + hydrogen chloride (Cl) | -21.9 | -21.4 |
| O=[N+]([O-])CC#CCCl + chlorine (ClCl) ⇌ O=[N+]([O-])CC#CC(Cl)Cl + hydrogen chloride (Cl) | -23.1 | -22.4 |
| CCOC1(CCO)CCCC2NCOC21 ⇌ C=CC1(OCC)CCCC2NCOC21 + water (O) | 9.3 | -0.8 |
| CCOC1(CCO)CCCC2NCOC21 + methane (C) ⇌ ethane (CC) + COC1(CCO)CCCC2NCOC21 | 6.0 | 5.1 |
| CCC(C(=O)NC)C(F)(F)F + methane (C) ⇌ CCC(C)C(=O)NC + fluoroform (FC(F)F) | 6.6 | 4.4 |
| CCC(C(=O)NC)C(F)(F)F + water (O) ⇌ CCC(C(=O)O)C(F)(F)F + methylamine (CN) | 8.4 | 7.6 |
| COC(=O)COC(=O)CCO + chlorine (ClCl) ⇌ COC(=O)COC(=O)C(Cl)CO + hydrogen chloride (Cl) | -23.9 | -23.6 |
| COC(=O)COC(=O)CCO + chlorine (ClCl) ⇌ COC(=O)C(Cl)OC(=O)CCO + hydrogen chloride (Cl) | -24.0 | -24.0 |
| CC(=O)Nc1cc(CO)ccc1F + water (O) ⇌ acetic acid (CC(=O)O) + Nc1cc(CO)ccc1F | 1.7 | 0.4 |
| CC(=O)Nc1cc(CO)ccc1F + chlorine (ClCl) ⇌ CC(=O)Nc1cc(C(O)Cl)ccc1F + hydrogen chloride (Cl) | -33.0 | -32.0 |
| CCNC(=O)c1cccc(C(=O)O)c1 ⇌ CCNC(=O)c1ccccc1 + carbon dioxide (O=C=O) | -3.8 | -14.6 |
| CCNC(=O)c1cccc(C(=O)O)c1 + nitric acid (O[N+](=O)[O-]) ⇌ CCNC(=O)c1cccc(C(=O)O)c1[N+](=O)[O-] + water (O) | -20.3 | -18.4 |
| Clc1csc(Cc2ccccc2)n1 + nitric acid (O[N+](=O)[O-]) ⇌ O=[N+]([O-])c1ccc(Cc2nc(Cl)cs2)cc1 + water (O) | -30.4 | -28.7 |
| Clc1csc(Cc2ccccc2)n1 + chlorine (ClCl) ⇌ Clc1csc(Cc2ccccc2Cl)n1 + hydrogen chloride (Cl) | -29.8 | -28.9 |